Computed proton affinities (gas phase, 298.15 K, ±2 kJ/mol)

N#CC(O)(CF)CC=O

| ion formed | atom | proton affinity (kJ/mol) |
| --- | --- | --- |
| N#CC(O)(CF)CC=[OH+] | O | 781.1 |
| [NH+]#CC(O)(CF)CC=O | N | 779.6 |

NC(=O)c1cccc(C(F)(F)F)c1

| ion formed | atom | proton affinity (kJ/mol) |
| --- | --- | --- |
| NC(=[OH+])c1cccc(C(F)(F)F)c1 | O | 864.5 |

COC(=O)c1c[nH]c(OC)n1

| ion formed | atom | proton affinity (kJ/mol) |
| --- | --- | --- |
| COC(=O)c1c[nH]c(OC)[nH+]1 | N | 947.5 |
| COC(=[OH+])c1c[nH]c(OC)n1 | O | 909.0 |
| COc1nc(C(=O)[OH+]C)c[nH]1 | O | 828.6 |
| COC(=O)c1c[nH]c([OH+]C)n1 | O | 722.7 |

C#CCNC(=O)c1cccc(C#C)c1

| ion formed | atom | proton affinity (kJ/mol) |
| --- | --- | --- |
| C#CCNC(=[OH+])c1cccc(C#C)c1 | O | 895.8 |

C=CCOCC=COC

| ion formed | atom | proton affinity (kJ/mol) |
| --- | --- | --- |
| C=CC[OH+]CC=COC | O | 855.3 |

O=Cc1ccnc(C(=O)NC2CCCCC2)n1

| ion formed | atom | proton affinity (kJ/mol) |
| --- | --- | --- |
| O=Cc1ccnc(C(=[OH+])NC2CCCCC2)n1 | O | 938.7 |
| O=Cc1cc[nH+]c(C(=O)NC2CCCCC2)n1 | N | 920.3 |
| O=Cc1ccnc(C(=O)NC2CCCCC2)[nH+]1 | N | 919.3 |
| O=C(NC1CCCCC1)c1nccc(C=[OH+])n1 | O | 815.4 |

CC(=O)OC1CCCCC1C#N

| ion formed | atom | proton affinity (kJ/mol) |
| --- | --- | --- |
| CC(=[OH+])OC1CCCCC1C#N | O | 831.3 |
| CC(=O)OC1CCCCC1C#[NH+] | N | 813.9 |
| CC(=O)[OH+]C1CCCCC1C#N | O | 760.1 |